Distorted molecules, computed positions (Å) and forces (eV/Å, ±0.009). Atoms in the order of the SMILES, hydrogens last

**O=C(/C=C(/O)[SiH3])CCF**

Energy above the relaxed shape: 2.977 eV

atom x y z Fx Fy Fz
O1 0.254 -0.935 -0.396 -0.167 -2.462 -0.820
C2 -0.470 -0.067 0.100 -1.004 -5.341 -1.604
C3 0.251 1.012 0.289 -11.881 8.967 6.293
C4 1.372 1.420 0.136 10.889 0.834 -2.585
O5 1.961 2.603 0.394 -0.954 0.078 0.281
Si6 2.425 0.035 -0.626 0.780 0.047 -0.192
C7 -1.918 -0.351 0.385 0.155 0.607 0.180
C8 -2.316 -1.752 -0.006 0.072 -0.132 -0.052
F9 -3.663 -1.928 0.284 0.095 0.081 0.009
H10 -0.557 2.013 0.855 2.010 -2.461 -1.402
H11 2.885 2.542 0.129 -0.054 -0.135 -0.033
H12 3.713 0.806 -0.695 0.121 -0.071 -0.056
H13 2.105 -0.304 -2.018 -0.033 -0.020 -0.015
H14 2.703 -1.101 0.262 -0.026 -0.031 0.013
H15 -2.103 -0.185 1.449 0.001 0.026 -0.020
H16 -2.527 0.382 -0.150 0.006 0.009 0.023
H17 -1.751 -2.497 0.549 -0.012 0.009 -0.011
H18 -2.176 -1.924 -1.070 0.002 -0.006 -0.008

**C/C=C\OO**

Energy above the relaxed shape: 1.711 eV

atom x y z Fx Fy Fz
C1 -0.198 1.394 -0.976 -2.374 -6.373 1.928
C2 0.887 0.387 -0.506 -7.577 -0.907 3.385
C3 0.521 -0.624 0.388 5.305 2.599 -4.115
O4 -0.558 -0.690 1.059 -2.981 4.963 1.310
O5 -0.840 -1.941 1.342 -1.299 -5.555 1.422
H6 -0.415 1.359 -2.003 0.262 0.111 -1.416
H7 -1.185 0.907 -0.478 1.900 1.657 -1.049
H8 -0.052 2.304 -0.618 0.499 4.095 1.394
H9 1.703 0.422 -1.020 5.181 -0.433 -2.294
H10 1.250 -1.347 0.629 0.656 -0.947 0.276
H11 -1.103 -2.014 2.287 0.430 0.790 -0.842

**C#CC/C=C/C=C\C=C/S(C)(=O)=O**

Energy above the relaxed shape: 6.494 eV

atom x y z Fx Fy Fz
C1 -1.000 3.061 3.355 0.013 -1.247 2.850
C2 -1.374 3.255 2.251 -0.850 3.250 -5.469
C3 -1.618 3.978 0.857 8.212 -8.150 2.208
C4 -1.405 2.960 -0.257 1.955 -8.856 13.075
C5 -0.869 1.572 0.021 -2.164 5.509 -3.581
C6 -0.576 0.636 -1.036 -3.951 7.116 -3.144
C7 -0.347 -0.608 -0.890 2.528 -4.880 -4.483
C8 -0.024 -1.167 0.295 3.131 -9.003 1.963
C9 0.518 -2.577 0.548 -1.405 6.894 -8.327
S10 1.135 -3.563 -0.920 -3.372 4.646 1.661
C11 2.651 -2.993 -1.397 -2.902 2.769 -3.054
O12 1.322 -4.747 -0.303 1.534 -7.242 2.952
O13 0.170 -3.478 -1.936 -0.800 0.564 -2.080
H14 -1.105 2.632 4.312 0.538 0.012 0.549
H15 -2.481 4.243 0.818 -10.190 3.501 -0.162
H16 -0.970 4.746 0.712 1.934 2.284 -0.005
H17 -1.320 3.252 -1.088 0.726 4.081 -11.937
H18 -0.844 1.219 0.970 0.161 -0.574 2.867
H19 -0.988 1.066 -2.086 1.612 -1.163 2.152
H20 -0.095 -1.231 -1.855 -0.980 1.092 2.020
H21 -0.226 -0.820 1.206 -1.085 2.267 3.226
H22 0.708 -3.030 1.395 0.798 -1.824 4.392
H23 2.999 -3.609 -2.163 0.662 -0.812 -1.229
H24 2.408 -1.964 -1.697 0.714 -0.197 -0.418
H25 3.186 -2.969 -0.580 3.181 -0.043 3.973